# Calculated vibrations (gas phase, harmonic)

## CN(P(C)C)S(=O)(=O)[C@@H]1C[C@@H]2CCCCC[C@H]2[C@H]1P(C)C, C15H31NO2P2S

Vibrational wavenumbers, cm⁻¹: 22, 47, 50, 54, 76, 85, 106, 122, 142, 148, 155, 158, 177, 189, 194, 202, 211, 228, 232, 235, 246, 254, 268, 272, 288, 297, 304, 322, 338, 342, 359, 385, 428, 465, 499, 511, 533, 552, 608, 648, 674, 692, 705, 717, 722, 723, 756, 792, 797, 834, 837, 842, 866, 879, 884, 893, 903, 917, 919, 930, 953, 968, 976, 985, 1011, 1042, 1047, 1059, 1073, 1090, 1108, 1115, 1137, 1156, 1162, 1164, 1179, 1191, 1210, 1216, 1229, 1241, 1265, 1280, 1286, 1300, 1311, 1313, 1316, 1319, 1325, 1328, 1335, 1344, 1361, 1371, 1375, 1384, 1396, 1401, 1412, 1417, 1455, 1461, 1462, 1469, 1470, 1473, 1476, 1484, 1488, 1489, 1491, 1494, 1496, 1498, 1507, 1512, 1516, 2990, 3009, 3012, 3019, 3022, 3024, 3025, 3026, 3031, 3033, 3035, 3046, 3049, 3053, 3057, 3061, 3065, 3073, 3079, 3091, 3106, 3113, 3115, 3118, 3118, 3122, 3129, 3147, 3148, 3148, 3149
Zero-point energy: 284.0 kcal/mol
Entropy at 298.15 K (vibrations below 60 cm^-1 counted as 60): 691.9 J/(mol K)
Rotational constants (GHz): 0.394, 0.168, 0.150

## CN(c1[nH]ccc1/C=N\O)C1CCCCC1, C12H19N3O

Vibrational wavenumbers, cm⁻¹: 16, 44, 77, 94, 129, 142, 180, 192, 220, 228, 237, 250, 310, 328, 382, 412, 432, 439, 478, 504, 506, 542, 571, 604, 655, 666, 711, 766, 801, 811, 840, 861, 879, 904, 907, 915, 932, 938, 942, 965, 1044, 1051, 1072, 1075, 1090, 1100, 1122, 1123, 1155, 1167, 1195, 1214, 1219, 1269, 1294, 1297, 1297, 1321, 1331, 1336, 1368, 1372, 1379, 1383, 1388, 1389, 1412, 1441, 1457, 1489, 1490, 1492, 1494, 1498, 1500, 1513, 1518, 1524, 1608, 1703, 2968, 3005, 3016, 3017, 3019, 3024, 3031, 3066, 3075, 3075, 3079, 3082, 3091, 3128, 3182, 3265, 3302, 3681, 3845
Zero-point energy: 191.5 kcal/mol
Entropy at 298.15 K (vibrations below 60 cm^-1 counted as 60): 514.1 J/(mol K)
Rotational constants (GHz): 0.812, 0.345, 0.301